Heats of reaction, computed (gas phase, 298.15 K, from a machine-learned potential, ±0.6 kcal/mol)

{"reaction": "CCC(=O)OC + CCOC = COCCCC(=O)OC + methane (C)", "heat_of_reaction_kcal_per_mol": -3.1, "gibbs_energy_of_reaction_kcal_per_mol": -0.6}
{"reaction": "OB(O)C1=CC(OC(F)(F)F)COC1 + hydrogen chloride (Cl) = OB(O)C1(Cl)COCC(OC(F)(F)F)C1", "heat_of_reaction_kcal_per_mol": -16.5, "gibbs_energy_of_reaction_kcal_per_mol": -4.9}
{"reaction": "COC(O)(CBr)CON=O = O=NOCC(=O)CBr + methanol (CO)", "heat_of_reaction_kcal_per_mol": 13.0, "gibbs_energy_of_reaction_kcal_per_mol": -0.3}